**Electron affinities of radicals (calculated, isolated molecules, 298.15 K, ±0.6 kcal/mol)**

| radical | anion | electron affinity (kcal/mol) |
| --- | --- | --- |
| FC[N]c1cccc(Cc2ccccc2)c1 | FC[N-]c1cccc(Cc2ccccc2)c1 | 50.2 |